# Dissociation curves of COC(Cl)Cl and chloromethane (CCl), Cl···Cl, calculated (isolated molecules, molecules kept rigid in the shapes that they have in contact, zero with the same shapes far apart, machine-learned potential, ±0.4 kJ/mol)

distance (Å): energy (kJ/mol)
3.52: -9.4
3.72: -14.2
3.92: -15.4
4.12: -14.7
4.32: -13.1
4.62: -10.5
4.92: -8.0
5.42: -5.0
5.92: -3.1
6.92: -1.3
7.92: -0.7
9.92: -0.2